**Electron affinities of radicals (calculated, gas phase, 298.15 K, from a machine-learned potential, ±0.6 kcal/mol)**

radical,anion,electron affinity (kcal/mol)
[CH2]S(=O)(=O)c1cccc(C=CC)c1,[CH2-]S(=O)(=O)c1cccc(C=CC)c1,54.7